Reaction enthalpies from bond strengths, calculated (isolated molecules, 298.15 K, bond dissociation enthalpies in kJ/mol, ±2 kJ/mol):

COC=NOC(=O)CCCO + C (methane) → COC=NOC(C)=O + CCCO (1-propanol): ΔH 17.1 kJ/mol
  broken: C-C in COC=NOC(=O)CCCO 389.3, C-H in C (methane) 438.0
  formed: C-C in COC=NOC(C)=O 385.5, C-H in CCCO (1-propanol) 424.7